## Electron affinities of radicals, calculated (gas phase, 298.15 K, ±0.6 kcal/mol)

| radical | anion | electron affinity (kcal/mol) |
| --- | --- | --- |
| [CH2]C(=O)Nc1nc2ccc(S)cc2[nH]1 | [CH2-]C(=O)Nc1nc2ccc(S)cc2[nH]1 | 61.3 |
| CC(=O)[N]c1nc2ccc(S)cc2[nH]1 | CC(=O)[N-]c1nc2ccc(S)cc2[nH]1 | 74.7 |
| CC(=O)Nc1nc2ccc([S])cc2[nH]1 | CC(=O)Nc1nc2ccc([S-])cc2[nH]1 | 51.3 |
| CC(=O)NC1=Nc2ccc(S)cc2[N]1 | CC(=O)Nc1nc2ccc(S)cc2[n-]1 | 75.9 |
| [CH2]C(=O)Nc1nc2ccc([N+](=O)[O-])cc2[nH]1 | [CH2-]C(=O)Nc1nc2ccc([N+](=O)[O-])cc2[nH]1 | 67.8 |
| CC(=O)NC1=Nc2ccc([N+](=O)[O-])cc2[N]1 | CC(=O)Nc1nc2ccc([N+](=O)[O-])cc2[n-]1 | 90.2 |
| [CH2]C(=O)Oc1ccc2nc(C(C)(C)C)[nH]c2c1 | [CH2-]C(=O)Oc1ccc2nc(C(C)(C)C)[nH]c2c1 | 50.5 |
| CC(=O)Oc1ccc2c(c1)[N]C(C(C)(C)C)=N2 | CC(=O)Oc1ccc2nc(C(C)(C)C)[n-]c2c1 | 75.6 |
| [CH2]C(=O)Oc1ccc2nc(C(C)=O)[nH]c2c1 | [CH2-]C(=O)Oc1ccc2nc(C(C)=O)[nH]c2c1 | 56.1 |
| [CH2]C(=O)c1nc2ccc(OC(C)=O)cc2[nH]1 | [CH2-]C(=O)c1nc2ccc(OC(C)=O)cc2[nH]1 | 58.8 |
| CC(=O)Oc1ccc2c(c1)[N]C(C(C)=O)=N2 | CC(=O)Oc1ccc2nc(C(C)=O)[n-]c2c1 | 85.2 |
| [CH2]C(=O)Oc1ccc2nc(C(C)C)[nH]c2c1 | [CH2-]C(=O)Oc1ccc2nc(C(C)C)[nH]c2c1 | 50.3 |
| CC(=O)Oc1ccc2c(c1)[N]C(C(C)C)=N2 | CC(=O)Oc1ccc2nc(C(C)C)[n-]c2c1 | 75.5 |
| [CH2]C(=O)Oc1ccc2nc(C(F)(F)F)[nH]c2c1 | [CH2-]C(=O)Oc1ccc2nc(C(F)(F)F)[nH]c2c1 | 57.0 |
| CC(=O)Oc1ccc2c(c1)[N]C(C(F)(F)F)=N2 | CC(=O)Oc1ccc2nc(C(F)(F)F)[n-]c2c1 | 88.3 |
| [CH2]C(=O)Oc1ccc2nc(C)[nH]c2c1 | [CH2-]C(=O)Oc1ccc2nc(C)[nH]c2c1 | 50.4 |
| CC(=O)Oc1ccc2c(c1)[N]C(C)=N2 | CC(=O)Oc1ccc2nc(C)[n-]c2c1 | 76.0 |
| [CH2]C(=O)Oc1ccc2nc(Cl)[nH]c2c1 | [CH2-]C(=O)Oc1ccc2nc(Cl)[nH]c2c1 | 54.3 |
| CC(=O)Oc1ccc2c(c1)[N]C(Cl)=N2 | CC(=O)Oc1ccc2nc(Cl)[n-]c2c1 | 83.1 |
| [CH2]C(=O)Oc1ccc2nc(F)[nH]c2c1 | [CH2-]C(=O)Oc1ccc2nc(F)[nH]c2c1 | 53.6 |
| CC(=O)Oc1ccc2c(c1)[N]C(F)=N2 | CC(=O)Oc1ccc2nc(F)[n-]c2c1 | 81.7 |
| [CH2]C(=O)Oc1ccc2nc(N(C)C)[nH]c2c1 | [CH2-]C(=O)Oc1ccc2nc(N(C)C)[nH]c2c1 | 48.7 |
| CC(=O)Oc1ccc2c(c1)[N]C(N(C)C)=N2 | CC(=O)Oc1ccc2nc(N(C)C)[n-]c2c1 | 62.0 |
| [CH2]C(=O)Oc1ccc2nc(S(C)(=O)=O)[nH]c2c1 | [CH2-]C(=O)Oc1ccc2nc(S(C)(=O)=O)[nH]c2c1 | 58.0 |
| [CH2]S(=O)(=O)c1nc2ccc(OC(C)=O)cc2[nH]1 | [CH2-]S(=O)(=O)c1nc2ccc(OC(C)=O)cc2[nH]1 | 65.4 |
| CC(=O)Oc1ccc2c(c1)[N]C(S(C)(=O)=O)=N2 | CC(=O)Oc1ccc2nc(S(C)(=O)=O)[n-]c2c1 | 92.2 |
| [CH2]C(=O)Oc1ccc2nc([N+](=O)[O-])[nH]c2c1 | [CH2-]C(=O)Oc1ccc2nc([N+](=O)[O-])[nH]c2c1 | 61.1 |
| CC(=O)Oc1ccc2c(c1)[N]C([N+](=O)[O-])=N2 | CC(=O)Oc1ccc2nc([N+](=O)[O-])[n-]c2c1 | 97.0 |